Geometry, calculated (gas phase, Å, at the energy minimum)

**COc1ccc(CC(=O)/C=C/OC(F)(F)F)cc1, C12H11F3O3**

Rotational constants (GHz): 0.683, 0.157, 0.141

29
COc1ccc(CC(=O)/C=C/OC(F)(F)F)cc1
C 0.7356 4.7050 1.0424
O 0.2653 3.6848 1.9023
C -0.3165 2.6064 1.3163
C -0.4932 2.4551 -0.0569
C -1.1049 1.3035 -0.5461
C -1.5494 0.2989 0.3067
C -2.1882 -0.9457 -0.2591
C -1.1990 -1.6961 -1.1257
O -1.3637 -1.8287 -2.3224
C -0.0059 -2.2314 -0.4273
C 0.8844 -2.9340 -1.1208
O 1.9930 -3.4509 -0.4977
C 2.8363 -4.1526 -1.2918
F 3.3272 -3.4056 -2.2779
F 3.8298 -4.5788 -0.5429
F 2.2355 -5.2003 -1.8513
C -1.3602 0.4671 1.6796
C -0.7538 1.6054 2.1842
H 1.5030 4.3264 0.3653
H 1.1641 5.4646 1.6868
H -0.0797 5.1387 0.4613
H -0.1646 3.2134 -0.7504
H -1.2346 1.1904 -1.6153
H -2.5081 -1.5966 0.5569
H -3.0522 -0.7074 -0.8764
H 0.1288 -2.0480 0.6292
H 0.7786 -3.1247 -2.1796
H -1.6985 -0.3004 2.3643
H -0.6091 1.7412 3.2462

**COc1ccc(CC(=O)/C=C\OC(F)(F)F)cc1, C12H11F3O3**

Rotational constants (GHz): 0.495, 0.315, 0.217

29
COc1ccc(CC(=O)/C=C\OC(F)(F)F)cc1
C -0.7902 -1.9286 3.9104
O 0.1980 -2.2419 2.9488
C 0.4674 -1.2938 2.0129
C 1.4609 -1.6195 1.0871
C 1.8062 -0.7203 0.0947
C 1.1702 0.5218 -0.0062
C 1.5689 1.5038 -1.0840
C 1.6898 0.8217 -2.4284
O 2.7789 0.6333 -2.9373
C 0.4921 0.3065 -3.1352
C -0.7997 0.5043 -2.8759
O -1.2341 1.3116 -1.8490
C -2.5358 1.1735 -1.5060
F -3.3520 1.4513 -2.5222
F -2.7808 2.0157 -0.5237
F -2.8160 -0.0603 -1.1006
C 0.1850 0.8306 0.9207
C -0.1722 -0.0614 1.9322
H -0.8585 -2.7934 4.5613
H -1.7583 -1.7505 3.4392
H -0.5058 -1.0531 4.4966
H 1.9485 -2.5803 1.1675
H 2.5834 -0.9837 -0.6119
H 0.8356 2.3071 -1.1354
H 2.5469 1.9346 -0.8719
H 0.7170 -0.3001 -4.0005
H -1.5819 0.0687 -3.4806
H -0.3220 1.7848 0.8618
H -0.9416 0.2174 2.6353

**CP(C)/C=C/C(=O)CC(C)(C)C, C10H19OP**

Rotational constants (GHz): 1.558, 0.340, 0.318

31
CP(C)/C=C/C(=O)CC(C)(C)C
C -2.3078 -0.8093 3.7577
P -1.1093 0.5749 3.5945
C -2.0689 1.7206 2.5340
C 0.0107 -0.1687 2.3973
C 0.4057 0.3536 1.2274
C 1.4183 -0.3383 0.3837
O 1.9068 -1.4017 0.7189
C 1.8058 0.3241 -0.9179
C 1.0023 -0.1826 -2.1360
C 1.4468 0.6294 -3.3503
C 1.2913 -1.6605 -2.3839
C -0.4970 0.0180 -1.9212
H -1.8098 -1.6612 4.2185
H -3.1201 -0.4986 4.4132
H -2.7168 -1.1123 2.7942
H -1.4562 2.5802 2.2665
H -2.4279 1.2355 1.6256
H -2.9202 2.0873 3.1065
H 0.4759 -1.1068 2.6919
H 0.0055 1.2902 0.8594
H 2.8633 0.1185 -1.0877
H 1.6706 1.4051 -0.8341
H 1.2271 1.6894 -3.2141
H 2.5192 0.5223 -3.5178
H 0.9283 0.2882 -4.2472
H 0.7325 -2.0065 -3.2548
H 2.3530 -1.8207 -2.5740
H 1.0123 -2.2732 -1.5282
H -1.0446 -0.2813 -2.8155
H -0.8666 -0.5808 -1.0878
H -0.7303 1.0652 -1.7190

**CP(C)/C=C/C(=O)CC1CC1, C9H15OP**

Rotational constants (GHz): 2.095, 0.358, 0.325

26
CP(C)/C=C/C(=O)CC1CC1
C -2.4724 2.6137 -1.3153
P -2.6737 0.8238 -1.6858
C -1.9460 0.7533 -3.3645
C -1.3212 0.1761 -0.6796
C -0.3147 -0.6048 -1.1008
C 0.7073 -1.2144 -0.2183
O 1.5747 -1.9156 -0.7033
C 0.6341 -0.9635 1.2762
C 1.7766 -1.5800 2.0274
C 3.0423 -0.7982 2.2011
C 2.1352 -1.0352 3.3798
H -3.2006 3.1785 -1.8956
H -1.4696 2.9695 -1.5507
H -2.6768 2.7903 -0.2601
H -1.8998 -0.2788 -3.7084
H -0.9473 1.1896 -3.3965
H -2.5997 1.2996 -4.0434
H -1.4109 0.3896 0.3819
H -0.1909 -0.8560 -2.1473
H -0.3253 -1.3485 1.6346
H 0.6103 0.1161 1.4503
H 1.8943 -2.6441 1.8848
H 3.9783 -1.3326 2.1627
H 3.0710 0.1976 1.7829
H 2.4616 -1.7292 4.1385
H 1.5633 -0.1965 3.7494